## Computed enthalpies of isomers (gas phase, 298.15 K)

### C7H10OS (±0.4 kcal/mol)

isomer: relative enthalpy (kcal/mol)
C=C(S)/C=C/CC(C)=O: 0.0
CC#CCC(=O)SCC: 9.9
C#CC/C(C)=C/[S@](C)=O: 46.8

### C12H16ClN7OSi (±0.3 kcal/mol)

C[Si](C)(CC=O)NNc1cncc(/N=C(\Cl)c2ncn[nH]2)c1: 0.0
C[Si](C)(CC=O)NNc1cncc(/N=C(/Cl)c2ncn[nH]2)c1: 4.4

### C6H9NO3 (±0.5 kcal/mol)

CC(=O)CC(=N)CC(=O)O: 0.0
COCC(=C=O)CC(N)=O: 27.4
COC(=O)C(=N)C[C@H]1CO1: 41.8

### C11H11NO3 (±0.2 kcal/mol)

C=C[C@H](O/C=C/C(=O)O)c1ccncc1: 0.0
C=C[C@H](O/C=C\C(=O)O)c1ccncc1: 2.8

### C14H24N4OS2 (±0.3 kcal/mol)

CN(C[C@]1(C)CN[C@H]2SCC[C@H]21)c1nc(C(C)(C)S)no1: 0.0
CN(C[C@]1(C)CN[C@@H]2SCC[C@@H]21)c1nc(C(C)(C)S)no1: 1.3
CN(C[C@]1(C)CN[C@@H]2SCC[C@H]21)c1nc(C(C)(C)S)no1: 9.4
CN(C[C@]1(C)CN[C@H]2SCC[C@@H]21)c1nc(C(C)(C)S)no1: 11.6

### C9H10BrN (±0.5 kcal/mol)

Nc1cccc(/C=C/CBr)c1: 0.0
C/C(=C\Br)c1ccc(N)cc1: 0.2
BrC/N=C/Cc1ccccc1: 7.5
C=Cc1cc(Br)cc(CN)c1: 7.6
NC/C=C/c1cccc(Br)c1: 7.7
Brc1ncccc1C1CCC1: 14.3
Br[C@H]1C[N@@]1Cc1ccccc1: 26.1
Br[N@]1C[C@H]1Cc1ccccc1: 36.8

### C11H13NO (±0.2 kcal/mol)

C=C(C)[C@H](O)/C=C/c1ccncc1: 0.0
C=C(C)[C@H](O)/C=C\c1ccncc1: 2.5

### C9H12BrN2O3PS (±0.3 kcal/mol)

CC/C=C(\OC(=O)c1nsnc1O)[P@](C)CBr: 0.0
CC/C=C(/OC(=O)c1nsnc1O)[P@](C)CBr: 1.6